## Conformers (computed, isolated molecules, atoms numbered as in the SMILES, hydrogens last, ±0.4 kJ/mol)

### CN(c1nnns1)S(=O)(=O)c1cnsc1C(=O)O

conformer,shape,energy above the lowest (kJ/mol)
1,C1-N2-C3-N4 -4°; C1-N2-S8-O9 177°; N2-S8-C11-C12 -119°; S14-C15-C16-O17 165°; C15-C16-O18-H23 178°,0.0
2,C1-N2-C3-N4 10°; C1-N2-S8-O9 8°; N2-S8-C11-C12 -115°; S14-C15-C16-O17 166°; C15-C16-O18-H23 178°,0.8
3,C1-N2-C3-N4 4°; C1-N2-S8-O9 -175°; N2-S8-C11-C12 115°; S14-C15-C16-O17 16°; C15-C16-O18-H23 -180°,3.8
4,C1-N2-C3-N4 2°; C1-N2-S8-O9 166°; N2-S8-C11-C12 -90°; S14-C15-C16-O17 -35°; C15-C16-O18-H23 180°,8.2
5,C1-N2-C3-N4 -8°; C1-N2-S8-O9 -47°; N2-S8-C11-C12 -108°; S14-C15-C16-O17 19°; C15-C16-O18-H23 3°; hydrogen bond O18-H···O10 1.79 Å,11.8

### CN(c1nnoc1SCC(F)F)c1ccnc2ncccc12

conformer,shape,energy above the lowest (kJ/mol)
1,C1-N2-C3-N4 6°; O6-C7-S8-C9 -49°; C7-S8-C9-C10 -69°; S8-C9-C10-F11 74°; C1-N2-C13-C14 -95°,0.0
2,C1-N2-C3-N4 -11°; O6-C7-S8-C9 -74°; C7-S8-C9-C10 80°; S8-C9-C10-F11 66°; C1-N2-C13-C14 102°,0.0
3,C1-N2-C3-N4 -1°; O6-C7-S8-C9 -87°; C7-S8-C9-C10 61°; S8-C9-C10-F11 -76°; C1-N2-C13-C14 -84°,0.3
4,C1-N2-C3-N4 -8°; O6-C7-S8-C9 -38°; C7-S8-C9-C10 -64°; S8-C9-C10-F11 -63°; C1-N2-C13-C14 105°,1.4

### CN(c1nnon1)[C@H](O)[C@]1(C(N)=O)CCCNC1

conformer,shape,energy above the lowest (kJ/mol)
1,C1-N2-C3-N4 -20°; C1-N2-C8-O9 -112°; N2-C8-O9-H23 -57°; N2-C8-C10-C11 -57°; C8-C10-C11-N12 139°; C8 on C10 equatorial; C11 on C10 axial; hydrogen bond O9-H···N7 2.02 Å; hydrogen bond N12-H···N17 2.00 Å,0.0
2,C1-N2-C3-N4 -173°; C1-N2-C8-O9 -120°; N2-C8-O9-H23 -170°; N2-C8-C10-C11 -175°; C8-C10-C11-N12 138°; C8 on C10 equatorial; C11 on C10 axial; hydrogen bond O9-H···O13 1.77 Å; hydrogen bond N12-H···N17 1.95 Å,8.5
3,C1-N2-C3-N4 -160°; C1-N2-C8-O9 -60°; N2-C8-O9-H23 -76°; N2-C8-C10-C11 81°; C8-C10-C11-N12 177°; C8 on C10 equatorial; C11 on C10 axial; hydrogen bond O9-H···O13 1.86 Å; hydrogen bond N12-H···N17 2.04 Å,12.3
4,C1-N2-C3-N4 -176°; C1-N2-C8-O9 71°; N2-C8-O9-H23 58°; N2-C8-C10-C11 66°; C8-C10-C11-N12 58°; C8 on C10 axial; C11 on C10 equatorial; hydrogen bond N12-H···O9 2.02 Å,14.0
5,C1-N2-C3-N4 -8°; C1-N2-C8-O9 59°; N2-C8-O9-H23 66°; N2-C8-C10-C11 -39°; C8-C10-C11-N12 -66°; C8 on C10 equatorial; C11 on C10 axial,17.6

### CN(c1nnon1)[C@]1(B(O)O)C[C@](Cl)(OC(F)(F)F)NCN1

conformer,shape,energy above the lowest (kJ/mol)
1,C1-N2-C3-N4 -35°; C1-N2-C8-B9 -78°; N2-C8-B9-O10 109°; C8-B9-O10-H26 -179°; C8-B9-O11-H27 3°; hydrogen bond O11-H···N7 1.99 Å; hydrogen bond N22-H···O10 2.20 Å,0.0
2,C1-N2-C3-N4 161°; C1-N2-C8-B9 -95°; N2-C8-B9-O10 -69°; C8-B9-O10-H26 2°; C8-B9-O11-H27 -178°; hydrogen bond O10-H···N4 2.03 Å; hydrogen bond N22-H···O11 2.20 Å,5.4
3,C1-N2-C3-N4 180°; C1-N2-C8-B9 -70°; N2-C8-B9-O10 -84°; C8-B9-O10-H26 174°; C8-B9-O11-H27 1°,23.7
4,C1-N2-C3-N4 -31°; C1-N2-C8-B9 167°; N2-C8-B9-O10 -55°; C8-B9-O10-H26 -178°; C8-B9-O11-H27 -180°; N2 on C8 equatorial; B9 on C8 axial; Cl14 on C13 axial; O15 on C13 equatorial,27.8
5,C1-N2-C3-N4 43°; C1-N2-C8-B9 72°; N2-C8-B9-O10 -103°; C8-B9-O10-H26 -21°; C8-B9-O11-H27 -8°; hydrogen bond O11-H···N7 1.94 Å,48.5